Acidities (computed, isolated molecules, 298.15 K, ±3 kJ/mol):

CC(C)(C)C1(B(O)O)CCCC1CO:

ion formed,atom,deprotonation enthalpy (kJ/mol)
CC(C)(C)C1(B([O-])O)CCCC1CO,O,1440

CC(C)(C)C1(C(=O)Nc2nnco2)NC1B(O)O:

ion formed,atom,deprotonation enthalpy (kJ/mol)
CC(C)(C)C1(C(=O)[N-]c2nnco2)NC1B(O)O,N,1345
CC(C)(C)C1(C(=O)Nc2nnco2)NC1B([O-])O,O,1442

CC(C)(C)C1(COC2CCC(NO)C2)CCCCOO1:

ion formed,atom,deprotonation enthalpy (kJ/mol)
CC(C)(C)C1(COC2CCC(N[O-])C2)CCCCOO1,O,1555
CC(C)(C)C1(COC2CCC([N-]O)C2)CCCCOO1,N,1605